# Enthalpies of isomers (computed, gas phase, 298.15 K)

## C14H30O2Si2 (±0.012 eV)

isomer	enthalpy above the lowest of these (eV)
C[Si](C)(C)C[Si](C)(C)[C@@H]1OCC[C@]2(O)CCC[C@H]12	0.000
C[Si](C)(C)C[Si](C)(C)[C@@H]1OCC[C@@]2(O)CCC[C@@H]12	0.032
C[Si](C)(C)C[Si](C)(C)[C@@H]1OCC[C@]2(O)CCC[C@@H]12	0.084
C[Si](C)(C)C[Si](C)(C)[C@@H]1OCC[C@@]2(O)CCC[C@H]12	0.295

## C7H9BrO2S (±0.009 eV)

isomer	enthalpy above the lowest of these (eV)
O=C(O)[C@@H]1S[C@@H](Br)C[C@H]2C[C@H]21	0.000
O=C(O)[C@@H]1S[C@H](Br)C[C@H]2C[C@@H]21	0.946
O=C(O)[C@@H]1S[C@@H](Br)C[C@@H]2C[C@H]21	0.955
O=C(O)[C@@H]1S[C@H](Br)C[C@@H]2C[C@H]21	0.970

## C7H12ClNO (±0.02 eV)

isomer	enthalpy above the lowest of these (eV)
C=C(C)CNC(=O)CCCl	0.000
C=C(C)CN(C)C(=O)CCl	0.445
C=CCCN(C)C(=O)CCl	0.605
CN(CCl)C(=O)CC1CC1	0.709
CN(CC1CC1)C(=O)CCl	0.876
CN(C)CC(=O)/C=C/CCl	1.232
CN(C)C/C=C/C(=O)CCl	1.275
C=C[C@@H](Cl)O/C=C/N(C)C	2.101